# Computed conformers (gas phase, atoms numbered as in the SMILES, hydrogens last, ±0.4 kJ/mol)

## CO/C(CCF)=N/C[SiH3]

{"conformer": "1", "shape": "C1-O2-C3-C4 178°; O2-C3-C4-C5 -77°; C3-C4-C5-F6 -65°; C3-N7-C8-Si9 94°", "energy_above_the_lowest_kj_per_mol": 0.0}
{"conformer": "2", "shape": "C1-O2-C3-C4 -177°; O2-C3-C4-C5 83°; C3-C4-C5-F6 66°; C3-N7-C8-Si9 120°", "energy_above_the_lowest_kj_per_mol": 1.3}
{"conformer": "3", "shape": "C1-O2-C3-C4 -180°; O2-C3-C4-C5 -12°; C3-C4-C5-F6 -178°; C3-N7-C8-Si9 173°", "energy_above_the_lowest_kj_per_mol": 8.7}

## CO/C(CCF)=N\C[SiH3]

{"conformer": "1", "shape": "C1-O2-C3-C4 -4°; O2-C3-C4-C5 -179°; C3-C4-C5-F6 -179°; C3-N7-C8-Si9 91°", "energy_above_the_lowest_kj_per_mol": 0.0}
{"conformer": "2", "shape": "C1-O2-C3-C4 7°; O2-C3-C4-C5 94°; C3-C4-C5-F6 -66°; C3-N7-C8-Si9 -92°", "energy_above_the_lowest_kj_per_mol": 4.7}
{"conformer": "3", "shape": "C1-O2-C3-C4 1°; O2-C3-C4-C5 98°; C3-C4-C5-F6 -65°; C3-N7-C8-Si9 91°", "energy_above_the_lowest_kj_per_mol": 4.7}
{"conformer": "4", "shape": "C1-O2-C3-C4 0°; O2-C3-C4-C5 -180°; C3-C4-C5-F6 -180°; C3-N7-C8-Si9 -180°", "energy_above_the_lowest_kj_per_mol": 8.0}